Computed electron affinities of radicals (gas phase, 298.15 K, machine-learned potential, ±0.5 kcal/mol)

{"radical": "C=CCC(C=C)OC=CC[O]", "anion": "C=CCC(C=C)OC=CC[O-]", "electron_affinity_kcal_per_mol": 45.1}